Calculated reaction thermochemistry (gas phase, 298.15 K, ±2 kJ/mol):

reaction	heat of reaction (kJ/mol)	ΔG (kJ/mol)	log10 K
C=CC=NC(C)C + C=CC=C (1,3-butadiene) -> CC(C)N=CC1CC=CCC1	-154.0	-92.7	16.2
C=CC=NC(C)C + O (water) -> CC(C)N=CCCO	-36.7	11.6	-2.0
C=CC=NC(N)=O + Cl (hydrogen chloride) -> CC(Cl)C=NC(N)=O	-50.5	-6.8	1.2
C=CC=NC(N)=O + Br (hydrogen bromide) -> NC(=O)N=CCCBr	-57.5	-14.4	2.5